Computed conformers (gas phase, atoms numbered as in the SMILES, hydrogens last, machine-learned potential, ±0.4 kJ/mol)

C/C(=C\c1ccc([N+](=O)[O-])cc1)OC(F)(F)F:

{"conformer": "1", "shape": "C2-C3-C4-C5 43°; C6-C7-N8-O9 -180°; C1-C2-O13-C14 -172°; C2-O13-C14-F15 175°", "relative_energy_kj_per_mol": 0.0}
{"conformer": "2", "shape": "C2-C3-C4-C5 -43°; C6-C7-N8-O9 1°; C1-C2-O13-C14 53°; C2-O13-C14-F15 164°", "relative_energy_kj_per_mol": 1.7}
{"conformer": "3", "shape": "C2-C3-C4-C5 -43°; C6-C7-N8-O9 -179°; C1-C2-O13-C14 -98°; C2-O13-C14-F15 54°", "relative_energy_kj_per_mol": 2.2}
{"conformer": "4", "shape": "C2-C3-C4-C5 135°; C6-C7-N8-O9 -1°; C1-C2-O13-C14 -50°; C2-O13-C14-F15 -164°", "relative_energy_kj_per_mol": 3.0}

O=C(O)[C@@H]1N[C@H]1[C@@H]1CO1:

{"conformer": "1", "shape": "O1-C2-O3-H10 1°; O1-C2-C4-N5 20°; N5-C6-C7-C8 -122°", "relative_energy_kj_per_mol": 0.0}
{"conformer": "2", "shape": "O1-C2-O3-H10 175°; O1-C2-C4-N5 -178°; N5-C6-C7-C8 114°; hydrogen bond O3-H···N5 1.99 Å", "relative_energy_kj_per_mol": 2.4}
{"conformer": "3", "shape": "O1-C2-O3-H10 -1°; O1-C2-C4-N5 -155°; N5-C6-C7-C8 -122°", "relative_energy_kj_per_mol": 7.7}
{"conformer": "4", "shape": "O1-C2-O3-H10 0°; O1-C2-C4-N5 39°; N5-C6-C7-C8 116°", "relative_energy_kj_per_mol": 10.9}
{"conformer": "5", "shape": "O1-C2-O3-H10 174°; O1-C2-C4-N5 -175°; N5-C6-C7-C8 -113°; hydrogen bond O3-H···N5 1.99 Å", "relative_energy_kj_per_mol": 13.6}

CN(/C=C\[N+](=O)[O-])CC(=O)O:

{"conformer": "1", "shape": "C1-N2-C3-C4 -165°; C3-C4-N5-O6 14°; C1-N2-C8-C9 78°; N2-C8-C9-O10 -11°; C8-C9-O11-H19 180°", "relative_energy_kj_per_mol": 0.0}
{"conformer": "2", "shape": "C1-N2-C3-C4 179°; C3-C4-N5-O6 17°; C1-N2-C8-C9 -77°; N2-C8-C9-O10 -3°; C8-C9-O11-H19 179°", "relative_energy_kj_per_mol": 2.1}
{"conformer": "3", "shape": "C1-N2-C3-C4 26°; C3-C4-N5-O6 20°; C1-N2-C8-C9 74°; N2-C8-C9-O10 5°; C8-C9-O11-H19 -179°", "relative_energy_kj_per_mol": 5.3}
{"conformer": "4", "shape": "C1-N2-C3-C4 24°; C3-C4-N5-O6 21°; C1-N2-C8-C9 70°; N2-C8-C9-O10 -159°; C8-C9-O11-H19 179°", "relative_energy_kj_per_mol": 9.8}

COCOC(=O)NCCO:

{"conformer": "1", "shape": "C1-O2-C3-O4 70°; O2-C3-O4-C5 178°; C3-O4-C5-O6 -2°; O4-C5-N7-C8 170°; C5-N7-C8-C9 66°; hydrogen bond O10-H···O6 1.87 Å", "relative_energy_kj_per_mol": 0.0}
{"conformer": "2", "shape": "C1-O2-C3-O4 71°; O2-C3-O4-C5 179°; C3-O4-C5-O6 2°; O4-C5-N7-C8 -172°; C5-N7-C8-C9 -67°; hydrogen bond O10-H···O6 1.88 Å", "relative_energy_kj_per_mol": 0.1}
{"conformer": "3", "shape": "C1-O2-C3-O4 -74°; O2-C3-O4-C5 101°; C3-O4-C5-O6 3°; O4-C5-N7-C8 -177°; C5-N7-C8-C9 82°", "relative_energy_kj_per_mol": 2.8}
{"conformer": "4", "shape": "C1-O2-C3-O4 71°; O2-C3-O4-C5 -177°; C3-O4-C5-O6 -1°; O4-C5-N7-C8 171°; C5-N7-C8-C9 162°", "relative_energy_kj_per_mol": 5.2}
{"conformer": "5", "shape": "C1-O2-C3-O4 70°; O2-C3-O4-C5 -179°; C3-O4-C5-O6 0°; O4-C5-N7-C8 -168°; C5-N7-C8-C9 86°", "relative_energy_kj_per_mol": 6.0}